Calculated electron affinities of radicals (isolated molecules, 298.15 K, machine-learned potential, ±0.5 kcal/mol):

radical: anion; electron affinity (kcal/mol)
[CH2]C(=O)OC=CC=CC(C)C: [CH2-]C(=O)OC=CC=CC(C)C; 51.9